# Reaction enthalpies from bond strengths (computed, isolated molecules, 298.15 K, bond dissociation enthalpies in kcal/mol, ±0.6 kcal/mol)

N#CN1CCC(Cl)CC1 + hydrogen bromide (Br) → N#CN1CCC(Cl)(Br)CC1 + hydrogen ([H][H]); broken C-H in N#CN1CCC(Cl)CC1 97.3, Br-H in hydrogen bromide (Br) 87.2; formed C-Br in N#CN1CCC(Cl)(Br)CC1 65.4, H-H in hydrogen ([H][H]) 104.1; ΔH 184.5 - 169.5 = 15.0 kcal/mol

C#CCC(=O)Nc1cccc(OC(C)=O)c1 + hydrogen bromide (Br) → bromoacetylene (C#CBr) + CC(=O)Nc1cccc(OC(C)=O)c1; broken C-C in C#CCC(=O)Nc1cccc(OC(C)=O)c1 121.8, Br-H in hydrogen bromide (Br) 87.2; formed C-Br in bromoacetylene (C#CBr) 95.3, C-H in CC(=O)Nc1cccc(OC(C)=O)c1 97.9; ΔH 209.0 - 193.2 = 15.8 kcal/mol